Calculated conformers (gas phase, atoms numbered as in the SMILES, hydrogens last, machine-learned potential, ±0.004 eV):

Nc1ccc([C@@H]2CC[C@@H]([N+](=O)[O-])CC2)cc1

conformer: shape | energy above the lowest (eV)
1: H17-N1-C2-C3 -27°; C4-C5-C6-C7 -116°; C8-C9-N10-O11 61°; C5 on C6 equatorial; N10 on C9 equatorial | 0.000
2: H17-N1-C2-C3 27°; C4-C5-C6-C7 175°; C8-C9-N10-O11 -9°; C5 on C6 axial; N10 on C9 axial | 0.118
3: H17-N1-C2-C3 -155°; C4-C5-C6-C7 -120°; C8-C9-N10-O11 -70° | 0.276
4: H17-N1-C2-C3 27°; C4-C5-C6-C7 -110°; C8-C9-N10-O11 -118° | 0.287

Nc1ccc([C@@H]2CC[C@H]([SiH3])CC2)cc1

1: H15-N1-C2-C3 -156°; C4-C5-C6-C7 -117°; C5 on C6 equatorial; Si10 on C9 axial | 0.000
2: H15-N1-C2-C3 156°; C4-C5-C6-C7 -4°; C5 on C6 axial; Si10 on C9 equatorial | 0.057
3: H15-N1-C2-C3 27°; C4-C5-C6-C7 178°; C5 on C6 axial; Si10 on C9 equatorial | 0.057

Nc1ccc([C@@H]2CC[C@@H]([SiH3])CC2)cc1

1: H15-N1-C2-C3 -155°; C4-C5-C6-C7 -116°; C5 on C6 equatorial; Si10 on C9 equatorial | 0.000
2: H15-N1-C2-C3 -27°; C4-C5-C6-C7 -108° | 0.304
3: H15-N1-C2-C3 -27°; C4-C5-C6-C7 -114° | 0.324

O=C(O)[C@@H]1CC[C@H](C2CCC2)CC1

1: O1-C2-O3-H14 0°; O1-C2-C4-C5 131°; C6-C7-C8-C9 171°; C2 on C4 axial; C8 on C7 equatorial | 0.000
2: O1-C2-O3-H14 1°; O1-C2-C4-C5 13°; C6-C7-C8-C9 62° | 0.230
3: O1-C2-O3-H14 1°; O1-C2-C4-C5 27°; C6-C7-C8-C9 67° | 0.234
4: O1-C2-O3-H14 1°; O1-C2-C4-C5 27°; C6-C7-C8-C9 174° | 0.236
5: O1-C2-O3-H14 0°; O1-C2-C4-C5 -102°; C6-C7-C8-C9 68° | 0.272